Effects of one substituent, calculated (gas phase, 298.15 K, machine-learned potential, ±0.6 kcal/mol)

**Bond dissociation enthalpy**

substituent	molecule	product	bond dissociation enthalpy (kcal/mol)
nitro	C=CCCc1cccc([N+](=O)[O-])c1	[CH2]C=C + [CH2]c1cccc([N+](=O)[O-])c1	63.5
aminomethyl	C=CCCc1cccc(CN)c1	[CH2]C=C + [CH2]c1cccc(CN)c1	62.8
formyl	C=CCCc1cccc(C=O)c1	[CH2]C=C + [CH2]c1cccc(C=O)c1	63.1
bromo	C=CCCc1cccc(Br)c1	[CH2]C=C + [CH2]c1cccc(Br)c1	63.0
cyclopropyl	C=CCCc1cccc(C2CC2)c1	[CH2]C=C + [CH2]c1cccc(C2CC2)c1	62.8
acetoxy	C=CCCc1cccc(OC(C)=O)c1	[CH2]C=C + [CH2]c1cccc(OC(C)=O)c1	63.4
benzyl	C=CCCc1cccc(Cc2ccccc2)c1	[CH2]C=C + [CH2]c1cccc(Cc2ccccc2)c1	63.3
ethynyl	C#Cc1cccc(CCC=C)c1	C#Cc1cccc([CH2])c1 + [CH2]C=C	63.1
mercapto	C=CCCc1cccc(S)c1	[CH2]C=C + [CH2]c1cccc(S)c1	62.9
hydroxy	C=CCCc1cccc(O)c1	[CH2]C=C + [CH2]c1cccc(O)c1	62.8
H	C=CCCc1ccccc1	[CH2]C=C + [CH2]c1ccccc1	62.8
vinyl	C=CCCc1cccc(C=C)c1	[CH2]C=C + [CH2]c1cccc(C=C)c1	62.8

substituent	molecule	product	bond dissociation enthalpy (kcal/mol)
methylthio	CSC(CO)NC(=O)c1ccccc1	CSC(CO)N[C]=O + [c]1ccccc1	101.9
cyano	N#CC(CO)NC(=O)c1ccccc1	N#CC(CO)N[C]=O + [c]1ccccc1	102.6
nitro	O=C(NC(CO)[N+](=O)[O-])c1ccccc1	O=[C]NC(CO)[N+](=O)[O-] + [c]1ccccc1	104.1
methoxycarbonyl	COC(=O)C(CO)NC(=O)c1ccccc1	COC(=O)C(CO)N[C]=O + [c]1ccccc1	102.4
bromo	O=C(NC(Br)CO)c1ccccc1	O=[C]NC(Br)CO + [c]1ccccc1	103.1
ethyl	CCC(CO)NC(=O)c1ccccc1	CCC(CO)N[C]=O + [c]1ccccc1	101.3
aminomethyl	NCC(CO)NC(=O)c1ccccc1	NCC(CO)N[C]=O + [c]1ccccc1	101.4
methoxy	COC(CO)NC(=O)c1ccccc1	COC(CO)N[C]=O + [c]1ccccc1	101.4
methylsulfonyl	CS(=O)(=O)C(CO)NC(=O)c1ccccc1	CS(=O)(=O)C(CO)N[C]=O + [c]1ccccc1	103.6
acetamido	CC(=O)NC(CO)NC(=O)c1ccccc1	CC(=O)NC(CO)N[C]=O + [c]1ccccc1	103.1
hydroxymethyl	O=C(NC(CO)CO)c1ccccc1	O=[C]NC(CO)CO + [c]1ccccc1	101.4
carbamoyl	NC(=O)C(CO)NC(=O)c1ccccc1	NC(=O)C(CO)N[C]=O + [c]1ccccc1	103.8

**Hydrolysis of the C(=O)-N bond with O**

substituent	molecule	product	reaction enthalpy (kcal/mol)
hydroxymethyl	O=C(NC(CO)C1CC1)c1ccccc1	NC(CO)C1CC1 + O=C(O)c1ccccc1	5.0
methyl	CC(NC(=O)c1ccccc1)C1CC1	CC(N)C1CC1 + O=C(O)c1ccccc1	5.2
dimethylamino	CN(C)C(NC(=O)c1ccccc1)C1CC1	CN(C)C(N)C1CC1 + O=C(O)c1ccccc1	5.2
methoxy	COC(NC(=O)c1ccccc1)C1CC1	COC(N)C1CC1 + O=C(O)c1ccccc1	5.6
ethyl	CCC(NC(=O)c1ccccc1)C1CC1	CCC(N)C1CC1 + O=C(O)c1ccccc1	5.2
amino	NC(NC(=O)c1ccccc1)C1CC1	NC(N)C1CC1 + O=C(O)c1ccccc1	5.3
acetyl	CC(=O)C(NC(=O)c1ccccc1)C1CC1	CC(=O)C(N)C1CC1 + O=C(O)c1ccccc1	7.0
fluoro	O=C(NC(F)C1CC1)c1ccccc1	NC(F)C1CC1 + O=C(O)c1ccccc1	0.6
cyano	N#CC(NC(=O)c1ccccc1)C1CC1	N#CC(N)C1CC1 + O=C(O)c1ccccc1	2.8
cyclopropyl	O=C(NC(C1CC1)C1CC1)c1ccccc1	NC(C1CC1)C1CC1 + O=C(O)c1ccccc1	5.5
formyl	O=CC(NC(=O)c1ccccc1)C1CC1	NC(C=O)C1CC1 + O=C(O)c1ccccc1	6.7
acetoxy	CC(=O)OC(NC(=O)c1ccccc1)C1CC1	CC(=O)OC(N)C1CC1 + O=C(O)c1ccccc1	3.2